# Deprotonation enthalpies, calculated (gas phase, 298.15 K, from a machine-learned potential, ±0.5 kcal/mol)

## COCC=NOC(C)=O

ion formed: atom, deprotonation enthalpy (kcal/mol)
[CH2-]C(=O)ON=CCOC: C, 365.6

## CN(C)C1CC(N(C)C)C(=O)O1

CN(C)[C-]1CC(N(C)C)OC1=O: C, 364.6